Distorted molecules: computed positions (Å), displacements from the relaxed shape (Å), forces (eV/Å, ±0.009) and work on the way back, half of force times distance (eV); atoms in the order of the SMILES, hydrogens last

## O=CC(=O)/C=C\CO

14
positions, displacements, forces, work
O 2.959 1.344 0.769 0.013 0.011 0.005 -1.006 0.345 -1.281 0.008
C 2.136 1.549 -0.116 -0.006 0.011 -0.007 1.038 0.004 1.159 0.007
C 0.796 0.826 -0.161 -0.005 0.009 0.035 0.617 -0.014 -0.403 0.009
O 0.041 1.160 -1.051 0.000 -0.025 0.027 -0.570 0.390 -0.516 0.012
C 0.566 -0.250 0.772 0.022 -0.008 -0.008 0.741 -0.095 1.552 -0.002
C -0.459 -1.110 0.686 0.018 0.001 -0.006 -0.068 0.427 -0.422 -0.001
C -1.529 -1.126 -0.365 0.011 -0.001 0.013 -0.532 0.253 -0.692 0.008
O -2.419 0.005 -0.328 -0.035 0.000 0.003 1.819 0.916 -0.727 0.033
H 2.285 2.288 -0.940 -0.010 0.013 -0.028 -0.038 -0.361 0.382 0.008
H 1.307 -0.306 1.610 0.039 0.019 0.031 -0.804 -0.109 -0.921 0.031
H -0.530 -1.874 1.419 0.011 0.001 -0.039 0.045 -0.549 0.633 0.012
H -1.059 -1.217 -1.365 0.001 -0.002 -0.008 -0.156 0.115 0.383 0.002
H -2.168 -2.000 -0.237 0.011 -0.007 0.000 0.090 0.078 0.098 0.000
H -1.849 0.755 -0.698 0.009 0.019 -0.023 -1.175 -1.400 0.756 0.027

Sum of the work: 0.152 eV. Energy above the relaxed shape: 0.158 eV

## O=C(/C=C\c1ccncc1)OCc1cccs1

28
positions, displacements, forces, work
O 1.745 2.175 -1.162 0.058 -0.048 -0.040 -3.775 0.143 1.455 0.142
C 0.483 2.034 -1.002 -0.011 -0.025 0.038 5.233 0.377 -2.587 0.083
C -0.385 2.967 -0.249 0.019 0.047 -0.022 0.749 -1.048 -0.421 0.013
C -1.133 2.504 0.729 0.091 0.014 -0.008 -3.314 0.238 2.035 0.157
C -1.385 1.116 1.223 -0.038 0.010 0.007 2.484 -1.055 -0.667 0.055
C -2.629 0.576 1.565 -0.039 -0.016 -0.021 2.420 1.171 -0.122 0.055
C -2.647 -0.676 2.091 0.025 0.042 0.053 -1.499 -3.095 -0.308 0.092
N -1.582 -1.540 2.161 0.036 -0.011 -0.005 -4.732 0.768 1.244 0.093
C -0.490 -0.957 1.858 -0.060 0.066 0.029 4.599 -6.758 0.808 0.349
C -0.266 0.195 1.353 -0.024 -0.075 -0.003 1.311 8.815 -1.935 0.343
O -0.109 1.095 -1.734 0.080 -0.022 -0.026 -2.176 0.881 1.586 0.117
C 0.673 0.209 -2.501 0.057 -0.006 0.001 0.120 1.339 -1.288 0.001
C 1.134 -0.919 -1.751 0.034 0.020 -0.055 -0.670 -2.186 0.664 0.052
C 2.270 -1.031 -1.023 -0.010 0.015 -0.014 -1.175 -1.650 0.342 0.009
C 2.409 -2.215 -0.282 0.010 0.065 0.034 -1.395 -2.650 -0.180 0.096
C 1.300 -3.061 -0.489 -0.005 0.021 0.001 0.327 2.146 -1.037 -0.021
S 0.098 -2.362 -1.582 -0.035 -0.019 -0.095 2.120 0.796 0.966 0.091
H -0.353 4.016 -0.481 -0.025 0.039 -0.036 0.228 0.067 -0.096 0.000
H -1.830 3.231 1.248 0.016 0.007 0.012 1.015 -0.622 -0.619 -0.002
H -3.472 1.165 1.436 0.011 -0.033 -0.076 -1.667 0.758 -0.010 0.021
H -3.655 -1.125 2.261 -0.025 0.012 -0.056 1.040 0.284 0.246 0.018
H 0.375 -1.687 1.897 -0.045 -0.003 -0.044 -0.611 1.042 0.156 -0.009
H 0.809 0.650 1.217 0.053 0.034 0.093 -2.199 -1.294 0.064 0.077
H 1.495 0.779 -2.908 0.038 0.014 0.006 0.345 0.008 -0.151 -0.006
H -0.006 -0.035 -3.297 0.041 0.069 0.004 -0.130 -0.431 -0.398 0.018
H 2.984 -0.325 -0.934 -0.037 -0.064 0.068 1.988 2.514 -0.152 0.122
H 3.303 -2.580 0.259 0.050 -0.017 -0.020 -0.745 0.612 -0.296 0.021
H 1.084 -4.043 -0.203 -0.042 0.020 -0.121 0.110 -1.171 0.702 0.056

Sum of the work: 2.044 eV. Energy above the relaxed shape: 2.034 eV

## OB(O)/C=C(\S)C1CC1

18
positions, displacements, forces, work
O 0.334 -1.426 2.948 0.063 -0.044 0.023 -2.494 -0.676 -0.814 0.073
B -0.771 -1.391 2.052 -0.038 -0.048 0.047 2.052 1.241 -0.482 0.080
O -1.851 -2.181 2.250 -0.032 -0.038 0.044 -0.296 2.986 -4.460 0.150
C -0.738 -0.480 0.696 0.008 0.004 -0.005 0.104 -0.743 1.400 0.005
C 0.137 0.488 0.332 0.050 -0.010 0.013 -0.978 -0.697 -0.726 0.026
S 1.326 1.117 1.449 0.024 -0.039 0.012 0.205 0.229 0.281 0.000
C 0.078 1.158 -1.007 0.025 -0.024 -0.010 0.444 1.981 0.840 0.022
C -0.518 0.534 -2.168 -0.028 0.039 0.043 1.172 -3.776 0.270 0.084
C 1.015 0.674 -2.153 0.023 -0.032 -0.072 -1.578 1.905 0.682 0.073
H 0.972 -0.776 2.690 -0.033 0.027 -0.010 0.667 0.456 -0.205 0.004
H -1.739 -2.635 2.992 -0.007 0.014 -0.025 0.435 -3.157 4.846 0.084
H -1.535 -0.754 0.010 -0.003 -0.035 0.021 0.138 0.282 -0.193 0.007
H 2.278 1.368 0.547 0.030 0.003 0.035 0.044 -0.014 -0.076 0.001
H -0.122 2.265 -0.903 -0.039 0.011 0.037 0.575 -1.252 -0.226 0.022
H -0.851 -0.547 -2.064 0.003 -0.033 0.034 0.169 1.652 -0.247 0.031
H -0.982 1.111 -2.886 0.048 0.012 0.038 -1.151 1.001 -1.125 0.043
H 1.601 -0.150 -1.868 0.009 0.015 -0.009 0.586 -0.949 -0.036 0.004
H 1.455 1.452 -2.781 -0.011 0.003 -0.077 -0.095 -0.468 0.273 0.011

Sum of the work: 0.721 eV. Energy above the relaxed shape: 0.708 eV